## Conformers, calculated (gas phase, atoms numbered as in the SMILES, hydrogens last, machine-learned potential, ±0.4 kJ/mol)

### C1C[C@H]2[C@H](N1)N[C@@H]1CCN[C@@H]21

conformer	shape	energy above the lowest (kJ/mol)
1	differs in other angles	0.0
2	differs in other angles	4.4
3	differs in other angles	12.5

### C1C[C@H]2[C@@H](N1)N[C@H]1CCN[C@H]21

conformer	shape	energy above the lowest (kJ/mol)
1	differs in other angles	0.0
2	differs in other angles	1.1
3	differs in other angles	5.2